Heats of reaction, computed (gas phase, 298.15 K, ±3 kJ/mol):

{"reaction": "CC#CCN=C[N+](=O)[O-] + ClCl = CC#CC(Cl)N=C[N+](=O)[O-] + Cl", "type": "chlorination of a saturated carbon", "reaction_enthalpy_kj_per_mol": -117, "delta_g_kj_per_mol": -114}
{"reaction": "CC#CCN=C[N+](=O)[O-] + [H][H] = CC#CCNC[N+](=O)[O-]", "type": "hydrogenation of the C=N bond", "reaction_enthalpy_kj_per_mol": -133, "delta_g_kj_per_mol": -95}
{"reaction": "CC#CCN=C[N+](=O)[O-] + C = C#CCN=C[N+](=O)[O-] + CC", "type": "exchange of groups with methane", "reaction_enthalpy_kj_per_mol": 32, "delta_g_kj_per_mol": 33}
{"reaction": "CC#CCN=C[N+](=O)[O-] + C = C#CC + CCN=C[N+](=O)[O-]", "type": "exchange of groups with methane", "reaction_enthalpy_kj_per_mol": 8, "delta_g_kj_per_mol": 6}